Computed geometry of O=C(Cc1csnn1)[C@H]1O[C@H]2SCCC[C@]23CCC[C@H]13, C14H18N2O2S2 (gas phase, Å, at the energy minimum)

38
O=C(Cc1csnn1)[C@H]1O[C@H]2SCCC[C@]23CCC[C@H]13 C14H18N2O2S2
O 1.6414 -0.5696 2.8554
C 1.3990 0.0530 1.8462
C 2.4651 0.5493 0.8923
C 3.7683 -0.1703 0.9833
C 4.4642 -0.5491 2.1024
S 5.8705 -1.3260 1.6010
N 5.5086 -1.1379 -0.0278
N 4.3893 -0.5226 -0.1849
C -0.0312 0.3435 1.4574
O -0.1048 1.5164 0.6631
C -1.3618 1.3939 -0.0010
S -1.6821 2.7219 -1.1483
C -0.8035 2.1572 -2.6223
C -1.1478 0.7203 -2.9696
C -0.6698 -0.2153 -1.8693
C -1.3854 -0.0535 -0.5287
C -2.8095 -0.6224 -0.4867
C -2.9909 -1.0890 0.9601
C -1.6311 -1.7004 1.3074
C -0.6133 -0.8029 0.5941
H 2.5807 1.6177 1.0978
H 2.0977 0.4941 -0.1312
H 4.1804 -0.4152 3.1308
H -0.6196 0.4645 2.3739
H -2.1571 1.5132 0.7455
H 0.2712 2.2707 -2.4753
H -1.1128 2.8483 -3.4052
H -2.2249 0.6250 -3.1219
H -0.6573 0.4535 -3.9077
H -0.7766 -1.2579 -2.1780
H 0.4010 -0.0435 -1.7233
H -3.5528 0.1107 -0.8018
H -2.8795 -1.4788 -1.1617
H -3.8137 -1.7912 1.0802
H -3.1991 -0.2356 1.6088
H -1.5718 -2.7095 0.8976
H -1.4430 -1.7715 2.3784
H 0.2021 -1.3907 0.1689

Rotational constants (GHz): 0.536, 0.156, 0.140